Calculated conformers of CCO[C@@]12CCCCSC[C@@H]1CCCC2 (isolated molecules, atoms numbered as in the SMILES, hydrogens last, machine-learned potential, ±0.004 eV):

{"conformer": "1", "shape": "C1-C2-O3-C4 170°; C2-O3-C4-C5 -65°; O3 on C4 axial; C5 on C4 equatorial; C10 on C11 axial", "energy_above_the_lowest_ev": 0.000}
{"conformer": "2", "shape": "C1-C2-O3-C4 -178°; C2-O3-C4-C5 -59°; O3 on C4 axial; C5 on C4 equatorial; C10 on C11 axial", "energy_above_the_lowest_ev": 0.005}
{"conformer": "3", "shape": "C1-C2-O3-C4 -174°; C2-O3-C4-C5 74°; O3 on C4 axial; C5 on C4 equatorial; C10 on C11 axial", "energy_above_the_lowest_ev": 0.015}
{"conformer": "4", "shape": "C1-C2-O3-C4 -163°; C2-O3-C4-C5 59°", "energy_above_the_lowest_ev": 0.078}
{"conformer": "5", "shape": "C1-C2-O3-C4 179°; C2-O3-C4-C5 -68°", "energy_above_the_lowest_ev": 0.138}